# Electron affinities of radicals, computed (isolated molecules, 298.15 K, ±0.02 eV)

{"radical": "[CH2]C(=O)NC1C2C(C)C12", "anion": "[CH2-]C(=O)NC1C2C(C)C12", "electron_affinity_ev": 1.588}
{"radical": "CC(=O)[N]C1C2C(C)C12", "anion": "CC(=O)[N-]C1C2C(C)C12", "electron_affinity_ev": 2.638}